Calculated deprotonation enthalpies (gas phase, 298.15 K, ±0.02 eV)

CN=C(C=O)CS(C)=O

ion formed	atom	deprotonation enthalpy (eV)
CN=C(C=O)[CH-]S(C)=O	C	15.072
[CH2-]S(=O)CC(C=O)=NC	C	15.894

CN=C(CB(O)O)OC

ion formed	atom	deprotonation enthalpy (eV)
CN=C(CB([O-])O)OC	O	15.324

CN=C(CCN)OC

ion formed	atom	deprotonation enthalpy (eV)
CN=C(CC[NH-])OC	N	16.956

CN=C(CCO)B(O)O

ion formed	atom	deprotonation enthalpy (eV)
CN=C(CCO)B([O-])O	O	14.831

CN=C(CCO)OC

ion formed	atom	deprotonation enthalpy (eV)
CN=C(CC[O-])OC	O	16.046